# Conformers (calculated, gas phase, atoms numbered as in the SMILES, hydrogens last, ±0.1 kcal/mol)

## C#C[C@@]12CC[C@H]1NCN2

conformer	shape	energy above the lowest (kcal/mol)
1	differs in other angles	0.00
2	differs in other angles	3.00
3	differs in other angles	5.36

## C#C[C@@]12CCC[C@@H](C)NC[C@@]1(C)[C@@H](C(=O)O)SCN2

conformer	shape	energy above the lowest (kcal/mol)
1	C11-C13-C14-O15 -50°; C13-C14-O16-H38 1°; C2 on C3 axial; C4 on C3 equatorial; C10 on C11 equatorial; C12 on C11 axial; C14 on C13 axial	0.00
2	C11-C13-C14-O15 -50°; C13-C14-O16-H38 0°; C2 on C3 axial; C4 on C3 equatorial; C10 on C11 equatorial; C12 on C11 axial; C14 on C13 axial; hydrogen bond N9-H···O15 2.15 Å	0.46
3	C11-C13-C14-O15 -63°; C13-C14-O16-H38 178°; C2 on C3 axial; C4 on C3 equatorial; C10 on C11 equatorial; C12 on C11 axial; C14 on C13 axial	1.12
4	C11-C13-C14-O15 -60°; C13-C14-O16-H38 179°; C2 on C3 axial; C4 on C3 equatorial; C10 on C11 equatorial; C12 on C11 axial; C14 on C13 axial; hydrogen bond N9-H···O15 2.23 Å	1.95
5	C11-C13-C14-O15 117°; C13-C14-O16-H38 -177°; C2 on C3 axial; C4 on C3 equatorial; C10 on C11 equatorial; C12 on C11 axial; C14 on C13 axial	3.17

## C#C[C@@]12CCC[C@@H](C)NC[C@]1(C)[C@H](C(=O)O)SCN2

conformer	shape	energy above the lowest (kcal/mol)
1	C11-C13-C14-O15 -74°; C13-C14-O16-H38 180°; C2 on C3 axial; C4 on C3 equatorial; C10 on C11 axial; C12 on C11 equatorial; C14 on C13 equatorial	0.00
2	C11-C13-C14-O15 -72°; C13-C14-O16-H38 179°; C2 on C3 axial; C4 on C3 equatorial; C10 on C11 axial; C12 on C11 equatorial; C14 on C13 equatorial	0.02
3	C11-C13-C14-O15 -76°; C13-C14-O16-H38 180°; C2 on C3 axial; C4 on C3 equatorial; C10 on C11 axial; C12 on C11 equatorial; C14 on C13 equatorial	0.39
4	C11-C13-C14-O15 96°; C13-C14-O16-H38 -178°; C2 on C3 axial; C4 on C3 equatorial; C10 on C11 axial; C12 on C11 equatorial; C14 on C13 equatorial	1.08